# Reaction energies, calculated (isolated molecules, 298.15 K, from a machine-learned potential, ±0.6 kcal/mol)

reaction: ΔH (kcal/mol); ΔG (kcal/mol)
NC(=O)C1CCC(N)C1 + O -> N + NC1CCC(C(=O)O)C1: 2.7; 2.0
NC(=O)C1CCC(N)C1 + ClCl -> NC(=O)C1CC(N)CC1Cl + Cl: -30.1; -30.1
NC(=O)C1CCC(N)C1 + ClCl -> NC(=O)C1(Cl)CCC(N)C1 + Cl: -29.5; -29.0
NC(=O)C1CCC(N)C1 + C -> CC1CCC(N)C1 + NC=O: 11.5; 8.2
NC1CCC(C2CC2)C1 + ClCl -> NC1CCC(C2(Cl)CC2)C1 + Cl: -30.7; -30.0
NC1CCC(C2CC2)C1 + [H][H] -> CCCC1CCC(N)C1: -35.5; -28.2
NC1CCC(C2CC2)C1 + ClCl -> NC1CCC(Cl)(C2CC2)C1 + Cl: -33.0; -31.8
NC1CCC(C2CC2)C1 + [H][H] -> CC(C)C1CCC(N)C1: -37.4; -29.5
NC1CCC(Cl)C1 + ClCl -> NC1CC(Cl)CC1Cl + Cl: -31.0; -30.4
NC1CCC(Cl)C1 -> NC1CC=CC1 + Cl: 14.6; 3.9
NC1CCC(Cl)C1 + ClCl -> NC1CC(Cl)C(Cl)C1 + Cl: -30.4; -29.8
NC1CCC(Cl)C1 -> NC1C=CCC1 + Cl: 14.7; 3.8
NC1CCC(Cl)C1 + O -> NC1CCC(O)C1 + Cl: 3.0; 3.9
NCC1CCC(Br)C1 -> NCC1CC=CC1 + Br: 16.5; 5.4
NCC1CCC(Br)C1 + C -> CC1CCC(Br)C1 + CN: 5.0; 2.6
NCC1CCC(Br)C1 + Cl -> NCC1CCC(Cl)C1 + Br: 1.9; 1.8
NCC1CCC(Br)C1 -> NCC1C=CCC1 + Br: 16.2; 5.4
NCC1CCC(Br)C1 + ClCl -> NCC1(Cl)CCC(Br)C1 + Cl: -33.1; -32.4
NCC1CCC(Br)C1 + ClCl -> NCC1CCC(Br)C1Cl + Cl: -31.0; -30.3
NCC1CCC(Br)C1 + N -> NCC1CCC(N)C1 + Br: 5.8; 6.1
NCC1CCC(CN)C1 + ClCl -> NCC1CCC(CN)C1Cl + Cl: -32.3; -32.7
NCC1CCC(CN)C1 + ClCl -> NCC1CCC(Cl)(CN)C1 + Cl: -35.2; -34.7
NCC1CCC(CN)C1 + C -> CC1CCC(CN)C1 + CN: 4.5; 1.8
NCC1CCC(F)C1 + ClCl -> NCC1CC(F)C(Cl)C1 + Cl: -30.7; -30.1
NCC1CCC(F)C1 + C -> CC1CCC(F)C1 + CN: 4.5; 2.2
NCC1CCC(F)C1 + ClCl -> NCC1CC(F)CC1Cl + Cl: -31.6; -31.0